# Calculated bonds broken and formed (isolated molecules, 298.15 K, bond dissociation enthalpies in kJ/mol, ±2 kJ/mol)

CSc1nnns1 + S -> CS + Sc1nnns1: ΔH 24.6 kJ/mol
  broken: C-S in CSc1nnns1 316.0, S-H in S 380.5
  formed: C-S in CS 311.1, S-H in Sc1nnns1 360.8

C#Cc1nc(F)cs1 + N -> C#CN + Fc1cscn1: ΔH 47.4 kJ/mol
  broken: C-C in C#Cc1nc(F)cs1 576.3, N-H in N 448.6
  formed: C-N in C#CN 505.5, C-H in Fc1cscn1 472.0